Reaction energies, computed (gas phase, 298.15 K, machine-learned potential, ±0.7 kcal/mol)

| reaction | type | heat of reaction (kcal/mol) | Gibbs energy of reaction (kcal/mol) | log10 K |
| --- | --- | --- | --- | --- |
| CC(C)c1cccc(Br)n1 + nitric acid, O[N+](=O)[O-] = CC(C)c1cc([N+](=O)[O-])cc(Br)n1 + water, O | nitration of the aromatic ring with nitric acid | -27.2 | -25.8 | 18.9 |
| CC(C)c1cccc(Br)n1 + chlorine, ClCl = CC(CCl)c1cccc(Br)n1 + hydrogen chloride, Cl | chlorination of a saturated carbon | -29.1 | -28.3 | 20.8 |
| CC(C)c1cccc(Br)n1 + chlorine, ClCl = CC(C)c1nc(Br)ccc1Cl + hydrogen chloride, Cl | chlorination of the aromatic ring | -27.5 | -27.0 | 19.8 |
| CC(C)c1cccc(Br)n1 + chlorine, ClCl = CC(C)(Cl)c1cccc(Br)n1 + hydrogen chloride, Cl | chlorination of a saturated carbon | -30.4 | -29.1 | 21.4 |
| CC(C)c1cccc(Br)n1 + hydrogen chloride, Cl = CC(C)c1cccc(Cl)n1 + hydrogen bromide, Br | exchange of bromine for chlorine | 0.6 | 0.6 | -0.5 |
| CC(C)c1cccc(Br)n1 + nitric acid, O[N+](=O)[O-] = CC(C)c1ccc([N+](=O)[O-])c(Br)n1 + water, O | nitration of the aromatic ring with nitric acid | -22.0 | -20.7 | 15.2 |
| CC(C)c1cccc(Br)n1 + methane, C = ethane, CC + CCc1cccc(Br)n1 | exchange of groups with methane | 4.4 | 3.2 | -2.4 |
| CC(C)c1cccc(Br)n1 + chlorine, ClCl = CC(C)c1cc(Cl)cc(Br)n1 + hydrogen chloride, Cl | chlorination of the aromatic ring | -28.9 | -28.4 | 20.8 |